Tautomers, calculated (gas phase, 298.15 K, ±0.016 eV)

tautomer A	tautomer B	ΔH (A to B) (eV)	ΔG (A to B) (eV)
FCc1c[nH]cn1	FCc1cnc[nH]1	0.025	0.025
CSCC(C)C=C(O)O	CSCC(C)CC(=O)O	-1.130	-1.123
C#CCCOC(=C)O	C#CCCOC(C)=O	-1.135	-1.160
CCCSC=[N+]([O-])O	CCCSC[N+](=O)[O-]	-0.507	-0.489
O=CC1=CCC(S)=N1	O=Cc1ccc(S)[nH]1	-0.740	-0.737
OC=C1C=CC(=S)N1	O=Cc1ccc(S)[nH]1	-0.418	-0.433
O=CC1C=CC(=S)N1	O=Cc1ccc(S)[nH]1	-0.555	-0.562
O=CC1C=CC(S)=N1	O=Cc1ccc(S)[nH]1	-0.844	-0.835
OC(=NCBr)NCF	O=C(NCF)NCBr	-0.591	-0.600
OC(=NCF)NCBr	O=C(NCF)NCBr	-0.583	-0.586
C#CCC=COC(=C)O	C#CCC=COC(C)=O	-1.109	-1.132
C=CCN=CC=[N+]([O-])O	C=CCN=CC[N+](=O)[O-]	-0.153	-0.213
C=CCNC=C[N+](=O)[O-]	C=CCN=CC[N+](=O)[O-]	0.273	0.229
C=CCNC=C=[N+]([O-])O	C=CCN=CC[N+](=O)[O-]	-1.654	-1.629
CC(O)=C1CN1C(=O)O	CC(=O)C1CN1C(=O)O	-0.801	-0.826
C=C(O)C1CN1C(=O)O	CC(=O)C1CN1C(=O)O	-0.415	-0.450
C=C(O)C1C=CN=N1	CC(=O)c1cc[nH]n1	-1.865	-1.886
C=C(O)c1ccn[nH]1	CC(=O)c1cc[nH]n1	-0.536	-0.562
CC(=O)c1ccn[nH]1	CC(=O)c1cc[nH]n1	0.031	0.025
C=C(O)c1cc[nH]n1	CC(=O)c1cc[nH]n1	-0.451	-0.490
N#CC1=COCC1=O	N#Cc1cocc1O	0.131	0.130
N#CCC=CC(=N)O	N#CCC=CC(N)=O	-0.491	-0.526